Isomers (calculated, gas phase, 298.15 K, ±0.19 kcal/mol):

C5H6OS:

| isomer | relative enthalpy (kcal/mol) |
| --- | --- |
| C=C/C=C/C(=O)S | 0.0 |
| C=C/C=C\C(=O)S | 1.6 |

C5H11NO4S2:

| isomer | relative enthalpy (kcal/mol) |
| --- | --- |
| C/N=C(\CS(C)(=O)=O)S(C)(=O)=O | 0.0 |
| C/N=C(/CS(C)(=O)=O)S(C)(=O)=O | 2.9 |

C4H8BNO3:

| isomer | relative enthalpy (kcal/mol) |
| --- | --- |
| CO/N=C/C=C\B(O)O | 0.0 |
| CO/N=C/C=C/B(O)O | 0.1 |
| CO/N=C\C=C\B(O)O | 1.3 |
| CO/N=C\C=C/B(O)O | 2.8 |